## Calculated tautomeric equilibria (gas phase, 298.15 K, ±1.4 to 4 kJ/mol)

tautomer A                          tautomer B                            ΔH (A to B) (kJ/mol)  ΔG (A to B) (kJ/mol)
COC(=O)COC(=O)C(N)NC(C)=O           C=C(O)NC(N)=C(O)OCC(=O)OC             207                   207
COC(=O)COC(=O)C(N)NC(C)=O           C=C(O)N=C(N)C(O)OC=C(O)OC             253                   255
COC(=O)COC(=O)C(N)NC(C)=O           COC(=O)COC(O)=C(N)NC(C)=O             76                    79
COC(=O)COC(=O)C(N)NC(C)=O           C=C(O)NC(N)C(=O)OC=C(O)OC             216                   224
C#Cc1cc(NN)c2c(Cl)c(NN)ccc2n1       C#Cc1cc(=NN)c2c(Cl)c(NN)ccc2[nH]1     25                    24
C=COC(=O)CC                         C=COC(O)=CC                           106                   106
COCC(C=O)C=CC(=O)O                  COCC(C=CC(=O)O)=CO                    6                     8
COCC(C=O)C=CC(=O)O                  COCC(C=O)=CCC(=O)O                    0                     -1
COCC(C=O)C=CC(=O)O                  COCC(C=O)=CC=C(O)O                    44                    49
COC(=S)CCF                          COC(S)=CCF                            59                    56
O=[N+]([O-])CSC[N+](=O)[O-]         [O-][N+](O)=CSC=[N+]([O-])O           96                    95
O=[N+]([O-])CSC[N+](=O)[O-]         O=[N+]([O-])CSC=[N+]([O-])O           44                    42
COC(C(=O)NC(C)=O)c1nonc1C=Nc1cnon1  COC(C(=O)N=C(C)O)=C1NON=C1C=Nc1cnon1  151                   151
COC(C(=O)NC(C)=O)c1nonc1C=Nc1cnon1  C=C(O)NC(=O)C(OC)=C1NON=C1C=Nc1cnon1  192                   192
COC(C(=O)NC(C)=O)c1nonc1C=Nc1cnon1  C=C(O)N=C(O)C(OC)c1nonc1C=Nc1cnon1    146                   151
COC(C(=O)NC(C)=O)c1nonc1C=Nc1cnon1  COC(C(O)=NC(C)=O)=C1NON=C1C=Nc1cnon1  143                   142